## Proton affinities of COC(=O)COCC(N)=O, computed (gas phase, 298.15 K, machine-learned potential, ±2 kJ/mol)

ion formed: atom | proton affinity (kJ/mol)
COC(=O)COCC(N)=[OH+]: O | 926